Bond dissociation enthalpies of Clc1ncc(-c2ccccc2)cn1, computed (isolated molecules, 298.15 K, machine-learned potential, ±0.02 eV):

bond  radicals formed                                bond dissociation enthalpy (eV)
C-Cl  chlorine atom ([Cl]) + [c]1ncc(-c2ccccc2)cn1   4.067
C-H   Clc1n[c]c(-c2ccccc2)cn1 + hydrogen atom ([H])  4.643
C-H   Clc1ncc(-c2[c]cccc2)cn1 + hydrogen atom ([H])  4.891
C-H   Clc1ncc(-c2c[c]ccc2)cn1 + hydrogen atom ([H])  4.900
C-H   Clc1ncc(-c2cc[c]cc2)cn1 + hydrogen atom ([H])  4.910
C-C   Clc1nc[c]cn1 + phenyl radical ([c]1ccccc1)     5.234